Effects of one substituent, computed (isolated molecules, 298.15 K, ±0.6 kcal/mol)

Bond dissociation enthalpy:

substituent: molecule | product | bond dissociation enthalpy (kcal/mol)
H: O=C(NCc1ccccc1)c1ccccc1 | O=C(NCc1ccccc1)c1[c]cccc1 + [H] | 110.7
formyl: O=Cc1cccc(C(=O)NCc2ccccc2)c1 | O=Cc1cc[c]c(C(=O)NCc2ccccc2)c1 + [H] | 110.9
hydroxymethyl: O=C(NCc1ccccc1)c1cccc(CO)c1 | O=C(NCc1ccccc1)c1[c]ccc(CO)c1 + [H] | 111.0
methyl: Cc1cccc(C(=O)NCc2ccccc2)c1 | Cc1cc[c]c(C(=O)NCc2ccccc2)c1 + [H] | 111.0
ethyl: CCc1cccc(C(=O)NCc2ccccc2)c1 | CCc1cc[c]c(C(=O)NCc2ccccc2)c1 + [H] | 111.0
vinyl: C=Cc1cccc(C(=O)NCc2ccccc2)c1 | C=Cc1cc[c]c(C(=O)NCc2ccccc2)c1 + [H] | 111.1
aminomethyl: NCc1cccc(C(=O)NCc2ccccc2)c1 | NCc1cc[c]c(C(=O)NCc2ccccc2)c1 + [H] | 111.2
ethynyl: C#Cc1cccc(C(=O)NCc2ccccc2)c1 | C#Cc1cc[c]c(C(=O)NCc2ccccc2)c1 + [H] | 111.4
methylthio: CSc1cccc(C(=O)NCc2ccccc2)c1 | CSc1cc[c]c(C(=O)NCc2ccccc2)c1 + [H] | 111.5
mercapto: O=C(NCc1ccccc1)c1cccc(S)c1 | O=C(NCc1ccccc1)c1[c]ccc(S)c1 + [H] | 111.5
bromo: O=C(NCc1ccccc1)c1cccc(Br)c1 | O=C(NCc1ccccc1)c1[c]ccc(Br)c1 + [H] | 111.6
cyano: N#Cc1cccc(C(=O)NCc2ccccc2)c1 | N#Cc1cc[c]c(C(=O)NCc2ccccc2)c1 + [H] | 111.6
chloro: O=C(NCc1ccccc1)c1cccc(Cl)c1 | O=C(NCc1ccccc1)c1[c]ccc(Cl)c1 + [H] | 111.6
methoxy: COc1cccc(C(=O)NCc2ccccc2)c1 | COc1cc[c]c(C(=O)NCc2ccccc2)c1 + [H] | 111.7
fluoro: O=C(NCc1ccccc1)c1cccc(F)c1 | O=C(NCc1ccccc1)c1[c]ccc(F)c1 + [H] | 111.8
hydroxy: O=C(NCc1ccccc1)c1cccc(O)c1 | O=C(NCc1ccccc1)c1[c]ccc(O)c1 + [H] | 111.8
amino: Nc1cccc(C(=O)NCc2ccccc2)c1 | Nc1cc[c]c(C(=O)NCc2ccccc2)c1 + [H] | 111.9

carboxy: O=C(CC1CC1)Nc1cccc(C(=O)O)c1 | O=C([CH]C1CC1)Nc1cccc(C(=O)O)c1 + [H] | 90.1
isopropyl: CC(C)c1cccc(NC(=O)CC2CC2)c1 | CC(C)c1cccc(NC(=O)[CH]C2CC2)c1 + [H] | 90.9
mercapto: O=C(CC1CC1)Nc1cccc(S)c1 | O=C([CH]C1CC1)Nc1cccc(S)c1 + [H] | 91.0
tert-butyl: CC(C)(C)c1cccc(NC(=O)CC2CC2)c1 | CC(C)(C)c1cccc(NC(=O)[CH]C2CC2)c1 + [H] | 91.0
methylsulfonyl: CS(=O)(=O)c1cccc(NC(=O)CC2CC2)c1 | CS(=O)(=O)c1cccc(NC(=O)[CH]C2CC2)c1 + [H] | 91.0
acetoxy: CC(=O)Oc1cccc(NC(=O)CC2CC2)c1 | CC(=O)Oc1cccc(NC(=O)[CH]C2CC2)c1 + [H] | 91.0
ethyl: CCc1cccc(NC(=O)CC2CC2)c1 | CCc1cccc(NC(=O)[CH]C2CC2)c1 + [H] | 91.1
fluoro: O=C(CC1CC1)Nc1cccc(F)c1 | O=C([CH]C1CC1)Nc1cccc(F)c1 + [H] | 91.1
acetyl: CC(=O)c1cccc(NC(=O)CC2CC2)c1 | CC(=O)c1cccc(NC(=O)[CH]C2CC2)c1 + [H] | 91.1
nitro: O=C(CC1CC1)Nc1cccc([N+](=O)[O-])c1 | O=C([CH]C1CC1)Nc1cccc([N+](=O)[O-])c1 + [H] | 91.1
methoxycarbonyl: COC(=O)c1cccc(NC(=O)CC2CC2)c1 | COC(=O)c1cccc(NC(=O)[CH]C2CC2)c1 + [H] | 91.1
carbamoyl: NC(=O)c1cccc(NC(=O)CC2CC2)c1 | NC(=O)c1cccc(NC(=O)[CH]C2CC2)c1 + [H] | 91.2
vinyl: C=Cc1cccc(NC(=O)CC2CC2)c1 | C=Cc1cccc(NC(=O)[CH]C2CC2)c1 + [H] | 91.3
cyano: N#Cc1cccc(NC(=O)CC2CC2)c1 | N#Cc1cccc(NC(=O)[CH]C2CC2)c1 + [H] | 91.3
ethynyl: C#Cc1cccc(NC(=O)CC2CC2)c1 | C#Cc1cccc(NC(=O)[CH]C2CC2)c1 + [H] | 91.4
hydroxy: O=C(CC1CC1)Nc1cccc(O)c1 | O=C([CH]C1CC1)Nc1cccc(O)c1 + [H] | 92.0
methoxy: COc1cccc(NC(=O)CC2CC2)c1 | COc1cccc(NC(=O)[CH]C2CC2)c1 + [H] | 92.1
dimethylamino: CN(C)c1cccc(NC(=O)CC2CC2)c1 | CN(C)c1cccc(NC(=O)[CH]C2CC2)c1 + [H] | 92.1
acetamido: CC(=O)Nc1cccc(NC(=O)CC2CC2)c1 | CC(=O)Nc1cccc(NC(=O)[CH]C2CC2)c1 + [H] | 93.3
chloro: O=C(CC1CC1)Nc1cccc(Cl)c1 | O=C([CH]C1CC1)Nc1cccc(Cl)c1 + [H] | 93.4

Proton affinity:

substituent: molecule | product | proton affinity (kcal/mol)
nitro: CC#CNC(=O)N[N+](=O)[O-] | CC#CNC(=[OH+])N[N+](=O)[O-] | 198.7
trifluoromethoxy: CC#CNC(=O)NOC(F)(F)F | CC#CNC(=[OH+])NOC(F)(F)F | 202.8
4-pyridyl: CC#CNC(=O)Nc1ccncc1 | CC#CNC(=[OH+])Nc1ccncc1 | 208.3
hydroxy: CC#CNC(=O)NO | CC#CNC(=[OH+])NO | 209.2
vinyl: C=CNC(=O)NC#CC | C=CNC(=[OH+])NC#CC | 209.2
H: CC#CNC(N)=O | CC#CNC(N)=[OH+] | 209.6
cyclobutyl: CC#CNC(=O)NC1CCC1 | CC#CNC(=[OH+])NC1CCC1 | 216.9
2-oxopropyl: CC#CNC(=O)NCC(C)=O | CC#CNC(=[OH+])NCC(C)=O | 218.5